# Calculated enthalpies of isomers (isolated molecules, 298.15 K)

## C11H14N2O5 (±0.8 kcal/mol)

isomer,ΔH relative to the lowest isomer listed (kcal/mol)
COC(=O)N1C[C@@H](C(C)=O)[C@@](C#N)(C(=O)OC)C1,0.0
COC(CC(N)=O)(OC)c1ccc([N+](=O)[O-])cc1,64.0
CN(C)COC(=O)OCc1ccc([N+](=O)[O-])cc1,65.2
COc1c(O)ccc(CCO)c1C(/C=N/O)=N\O,87.2
C#C[C@@]1(O)CC[C@@H](C(=O)[N+](=O)[O-])C[C@H]1NC(C)=O,88.8

## C6H9NO3 (±0.2 kcal/mol)

isomer,ΔH relative to the lowest isomer listed (kcal/mol)
NC[C@@H](C=O)/C=C\C(=O)O,0.0
NC[C@@H](C=O)/C=C/C(=O)O,1.1

## C6H11NO3S (±0.5 kcal/mol)

isomer,ΔH relative to the lowest isomer listed (kcal/mol)
COC[C@@H](C#N)CS(C)(=O)=O,0.0
C=CC[C@@H](CS(C)(=O)=O)N=O,47.9

## C14H24N4O2S (±0.9 kcal/mol)

isomer,ΔH relative to the lowest isomer listed (kcal/mol)
N#C[C@@]1(CO)CCS[C@H](NC(=O)N[C@@H]2CCCCN2)CC1,0.0
C[C@@H](CCC[C@@]12CCCNC[C@@H]1OCC2)Oc1nnsn1,43.4
CCO[C@@H](CC[C@@H]1CC[C@H](NNCO)S1)c1cccnn1,64.6

## C8H7ClN4O4 (±0.3 kcal/mol)

isomer,ΔH relative to the lowest isomer listed (kcal/mol)
NNc1noc(C#CC(=O)OC/C=N/O)c1Cl,0.0
NNc1noc(C#CC(=O)OC/C=N\O)c1Cl,0.0

## C8H13O2P (±0.5 kcal/mol)

isomer,ΔH relative to the lowest isomer listed (kcal/mol)
CP(C)c1ccc(CCO)o1,0.0
C=CCC(=O)CC(=O)P(C)C,5.4
COC(=O)[C@@H]1C=C(P(C)C)C1,14.3
CP(C)CC(=O)/C=C/[C@@H]1CO1,26.7
C#CCCC(=O)[C@@H](O)P(C)C,27.2
COC(=O)[C@@H]1[C@@H]2[C@H]1[C@@H]2P(C)C,31.5